## Geometry and vibrations of c1c(C2CCC2)n[nH]c1C1CCC1, C11H16N2, calculated (gas phase, Å, at the energy minimum)

29
c1c(C2CCC2)n[nH]c1C1CCC1 C11H16N2
C -0.2954 0.3495 0.2195
C -0.0315 -1.0294 0.3646
C -0.6274 -1.9892 1.3299
C 0.3110 -2.8674 2.1959
C -0.7038 -4.0207 2.0481
C -1.2525 -3.3034 0.7968
N 0.8796 -1.4376 -0.5181
N 1.1889 -0.3288 -1.2147
C 0.5149 0.7742 -0.8156
C 0.7039 2.1011 -1.4478
C 1.0273 3.3258 -0.5541
C 0.1497 4.1840 -1.4894
C -0.5364 2.8818 -1.9530
H -0.9821 0.9468 0.7945
H -1.3426 -1.4666 1.9663
H 1.2260 -3.0749 1.6439
H 0.5562 -2.5129 3.1950
H -1.4319 -4.0123 2.8585
H -0.3150 -5.0289 1.9278
H -2.3254 -3.3157 0.6163
H -0.7243 -3.6184 -0.1015
H 1.8710 -0.3869 -1.9481
H 1.4421 2.0275 -2.2495
H 2.0732 3.5941 -0.4244
H 0.5623 3.2054 0.4237
H 0.7409 4.6247 -2.2909
H -0.4713 4.9542 -1.0397
H -1.4009 2.6476 -1.3328
H -0.8065 2.7763 -3.0012

Vibrational wavenumbers, cm⁻¹: 3, 8, 78, 84, 125, 156, 205, 253, 335, 349, 409, 439, 533, 566, 574, 701, 713, 721, 731, 788, 793, 811, 868, 890, 920, 923, 937, 938, 948, 949, 994, 1010, 1040, 1042, 1046, 1063, 1118, 1124, 1175, 1204, 1205, 1206, 1230, 1249, 1250, 1256, 1257, 1258, 1260, 1273, 1282, 1284, 1284, 1341, 1400, 1438, 1483, 1484, 1492, 1493, 1499, 1511, 1523, 1526, 1611, 3047, 3062, 3064, 3064, 3066, 3067, 3069, 3070, 3116, 3120, 3126, 3127, 3137, 3138, 3250, 3673
Zero-point energy: 159.9 kcal/mol
Entropy at 298.15 K (vibrations below 60 cm^-1 counted as 60): 454.9 J/(mol K)
Rotational constants (GHz): 2.691, 0.332, 0.326